Isomers of C12H19N3O2, calculated (gas phase, 298.15 K, ±0.7 kcal/mol):

isomer: relative enthalpy (kcal/mol)
CC(=O)N[C@H](Cc1cnc[nH]1)[C@H]1CCCCO1: 0.0
CO[C@H]1[C@H]2[C@H](CC[C@H]2C#N)C[C@@H]1C(=O)NCN: 12.7
C#C[C@H]1CC[C@H]2C[C@@](N)(CO)N[C@H](C(N)=O)[C@H]21: 36.9
CCO[C@]1(/N=N/c2ccc(C)[nH]2)CCCCO1: 47.1
c1nnc(C[C@]23CCCCCC[C@H]2COO3)[nH]1: 81.1